**Conformers, computed (isolated molecules, atoms numbered as in the SMILES, hydrogens last, from a machine-learned potential, ±0.1 kcal/mol)**

CC(=O)N[C@H]1CCC[C@@H](C(N)=O)N1:

{"conformer": "1", "shape": "C1-C2-N4-C5 -177°; C2-N4-C5-C6 174°; C8-C9-C10-N11 175°; C9-C10-N11-H26 -27°; N4 on C5 axial; C10 on C9 axial", "energy_above_the_lowest_kcal_per_mol": 0.00}
{"conformer": "2", "shape": "C1-C2-N4-C5 -173°; C2-N4-C5-C6 87°; C8-C9-C10-N11 102°; C9-C10-N11-H26 -7°; N4 on C5 equatorial; C10 on C9 equatorial", "energy_above_the_lowest_kcal_per_mol": 0.23}
{"conformer": "3", "shape": "C1-C2-N4-C5 176°; C2-N4-C5-C6 79°; C8-C9-C10-N11 -61°; C9-C10-N11-H26 -2°; N4 on C5 axial; C10 on C9 axial; hydrogen bond N4-H···O12 1.89 Å", "energy_above_the_lowest_kcal_per_mol": 0.90}
{"conformer": "4", "shape": "C1-C2-N4-C5 -179°; C2-N4-C5-C6 -57°; C8-C9-C10-N11 97°; C9-C10-N11-H26 -171°; N4 on C5 equatorial; C10 on C9 equatorial", "energy_above_the_lowest_kcal_per_mol": 3.58}
{"conformer": "5", "shape": "C1-C2-N4-C5 -2°; C2-N4-C5-C6 -60°; C8-C9-C10-N11 102°; C9-C10-N11-H26 -5°; N4 on C5 equatorial; C10 on C9 equatorial", "energy_above_the_lowest_kcal_per_mol": 4.81}

CC(=O)N[C@H]1CCC[C@H](CO)N1:

{"conformer": "1", "shape": "C1-C2-N4-C5 -179°; C2-N4-C5-C6 176°; C8-C9-C10-O11 -62°; C9-C10-O11-H27 -42°; N4 on C5 axial; C10 on C9 equatorial; hydrogen bond O11-H···N12 2.27 Å; hydrogen bond N12-H···O3 2.27 Å", "energy_above_the_lowest_kcal_per_mol": 0.00}
{"conformer": "2", "shape": "C1-C2-N4-C5 175°; C2-N4-C5-C6 166°; C8-C9-C10-O11 -170°; C9-C10-O11-H27 73°; N4 on C5 equatorial; C10 on C9 axial; hydrogen bond O11-H···O3 2.16 Å", "energy_above_the_lowest_kcal_per_mol": 1.10}
{"conformer": "3", "shape": "C1-C2-N4-C5 180°; C2-N4-C5-C6 79°; C8-C9-C10-O11 179°; C9-C10-O11-H27 -76°; N4 on C5 axial; C10 on C9 equatorial", "energy_above_the_lowest_kcal_per_mol": 3.76}
{"conformer": "4", "shape": "C1-C2-N4-C5 -175°; C2-N4-C5-C6 81°; C8-C9-C10-O11 179°; C9-C10-O11-H27 -72°; N4 on C5 equatorial; C10 on C9 axial", "energy_above_the_lowest_kcal_per_mol": 4.37}
{"conformer": "5", "shape": "C1-C2-N4-C5 179°; C2-N4-C5-C6 87°; C8-C9-C10-O11 67°; C9-C10-O11-H27 -175°; N4 on C5 axial; C10 on C9 equatorial", "energy_above_the_lowest_kcal_per_mol": 4.80}

CC(=O)N[C@H]1CCC[C@@H](CO)N1:

{"conformer": "1", "shape": "C1-C2-N4-C5 -177°; C2-N4-C5-C6 103°; C8-C9-C10-O11 62°; C9-C10-O11-H27 40°; N4 on C5 equatorial; C10 on C9 equatorial; hydrogen bond O11-H···N12 2.27 Å", "energy_above_the_lowest_kcal_per_mol": 0.00}
{"conformer": "2", "shape": "C1-C2-N4-C5 -174°; C2-N4-C5-C6 87°; C8-C9-C10-O11 63°; C9-C10-O11-H27 41°; N4 on C5 equatorial; C10 on C9 equatorial; hydrogen bond O11-H···N12 2.27 Å", "energy_above_the_lowest_kcal_per_mol": 0.02}
{"conformer": "3", "shape": "C1-C2-N4-C5 -174°; C2-N4-C5-C6 79°; C8-C9-C10-O11 -178°; C9-C10-O11-H27 -174°; N4 on C5 equatorial; C10 on C9 equatorial", "energy_above_the_lowest_kcal_per_mol": 0.35}
{"conformer": "4", "shape": "C1-C2-N4-C5 172°; C2-N4-C5-C6 72°; C8-C9-C10-O11 -178°; C9-C10-O11-H27 -39°; N4 on C5 equatorial; C10 on C9 equatorial; hydrogen bond O11-H···N12 2.26 Å", "energy_above_the_lowest_kcal_per_mol": 1.39}
{"conformer": "5", "shape": "C1-C2-N4-C5 -173°; C2-N4-C5-C6 85°; C8-C9-C10-O11 -65°; C9-C10-O11-H27 177°; N4 on C5 equatorial; C10 on C9 equatorial", "energy_above_the_lowest_kcal_per_mol": 2.05}

CC(=O)N[C@H]1CCC[C@H](N(C)C)N1:

{"conformer": "1", "shape": "C1-C2-N4-C5 174°; C2-N4-C5-C6 172°; C8-C9-N10-C11 62°; N4 on C5 equatorial; N10 on C9 axial", "energy_above_the_lowest_kcal_per_mol": 0.00}
{"conformer": "2", "shape": "C1-C2-N4-C5 -179°; C2-N4-C5-C6 176°; C8-C9-N10-C11 166°; N4 on C5 axial; N10 on C9 equatorial; hydrogen bond N13-H···O3 2.29 Å", "energy_above_the_lowest_kcal_per_mol": 0.68}
{"conformer": "3", "shape": "C1-C2-N4-C5 -179°; C2-N4-C5-C6 82°; C8-C9-N10-C11 -66°; N4 on C5 axial; N10 on C9 equatorial", "energy_above_the_lowest_kcal_per_mol": 3.52}
{"conformer": "4", "shape": "C1-C2-N4-C5 169°; C2-N4-C5-C6 74°; C8-C9-N10-C11 48°; N4 on C5 axial; N10 on C9 equatorial", "energy_above_the_lowest_kcal_per_mol": 3.69}

CC(=O)N[C@H]1CCC[C@@H](N(C)C)N1:

{"conformer": "1", "shape": "C1-C2-N4-C5 -174°; C2-N4-C5-C6 82°; C8-C9-N10-C11 -74°; N4 on C5 equatorial; N10 on C9 equatorial", "energy_above_the_lowest_kcal_per_mol": 0.00}
{"conformer": "2", "shape": "C1-C2-N4-C5 171°; C2-N4-C5-C6 73°; C8-C9-N10-C11 -49°; N4 on C5 equatorial; N10 on C9 equatorial", "energy_above_the_lowest_kcal_per_mol": 1.87}
{"conformer": "3", "shape": "C1-C2-N4-C5 -174°; C2-N4-C5-C6 -71°; C8-C9-N10-C11 -167°; N4 on C5 equatorial; N10 on C9 equatorial; hydrogen bond N13-H···O3 2.23 Å", "energy_above_the_lowest_kcal_per_mol": 2.21}
{"conformer": "4", "shape": "C1-C2-N4-C5 -172°; C2-N4-C5-C6 -70°; C8-C9-N10-C11 -51°; N4 on C5 equatorial; N10 on C9 equatorial; hydrogen bond N13-H···O3 2.29 Å", "energy_above_the_lowest_kcal_per_mol": 2.25}
{"conformer": "5", "shape": "C1-C2-N4-C5 170°; C2-N4-C5-C6 73°; C8-C9-N10-C11 68°; N4 on C5 equatorial; N10 on C9 equatorial", "energy_above_the_lowest_kcal_per_mol": 2.50}

CC(=O)N[C@H]1CCC[C@H](NC(C)=O)N1:

{"conformer": "1", "shape": "C1-C2-N4-C5 179°; C2-N4-C5-C6 89°; C8-C9-N10-C11 175°; C9-N10-C11-C12 178°; N4 on C5 equatorial; N10 on C9 axial; hydrogen bond N14-H···O13 2.28 Å", "energy_above_the_lowest_kcal_per_mol": 0.00}
{"conformer": "2", "shape": "C1-C2-N4-C5 177°; C2-N4-C5-C6 165°; C8-C9-N10-C11 78°; C9-N10-C11-C12 169°; N4 on C5 equatorial; N10 on C9 axial", "energy_above_the_lowest_kcal_per_mol": 1.00}
{"conformer": "3", "shape": "C1-C2-N4-C5 177°; C2-N4-C5-C6 174°; C8-C9-N10-C11 171°; C9-N10-C11-C12 5°; N4 on C5 equatorial; N10 on C9 axial", "energy_above_the_lowest_kcal_per_mol": 3.01}
{"conformer": "4", "shape": "C1-C2-N4-C5 -1°; C2-N4-C5-C6 -62°; C8-C9-N10-C11 173°; C9-N10-C11-C12 -176°; N4 on C5 equatorial; N10 on C9 axial", "energy_above_the_lowest_kcal_per_mol": 5.21}
{"conformer": "5", "shape": "C1-C2-N4-C5 173°; C2-N4-C5-C6 73°; C8-C9-N10-C11 74°; C9-N10-C11-C12 172°; N4 on C5 equatorial; N10 on C9 axial", "energy_above_the_lowest_kcal_per_mol": 5.58}